# Reaction enthalpies from bond strengths (computed, isolated molecules, 298.15 K, bond dissociation enthalpies in kcal/mol, ±0.6 kcal/mol)

Cc1cccc(C(=O)CCl)c1 + ClCl -> Cl + Cc1ccc(Cl)c(C(=O)CCl)c1
Broken: H-C in Cc1cccc(C(=O)CCl)c1 112.4, Cl-Cl in ClCl 57.8
Formed: H-Cl in Cl 103.0, C-Cl in Cc1ccc(Cl)c(C(=O)CCl)c1 93.1
ΔH = 170.2 - 196.1 = -25.9 kcal/mol